## Calculated isomers (isolated molecules, 298.15 K, machine-learned potential, ±0.011 eV)

### C11H15N5O4

isomer: ΔH relative to the lowest isomer listed (eV)
CO[C@@]1(N)CC[C@H](C(N)=O)[C@@H](C#Cc2nnno2)OC1: 0.000
CO[C@@]1(N)CC[C@@H](C(N)=O)[C@H](C#Cc2nnno2)OC1: 0.050
CO[C@@]1(N)CC[C@@H](C(N)=O)[C@@H](C#Cc2nnno2)OC1: 0.059
CO[C@@]1(N)CC[C@H](C(N)=O)[C@H](C#Cc2nnno2)OC1: 0.067

### C8H13BO3

C=CC[C@@H]1CC[C@@H](B(O)O)C1=O: 0.000
C=CC[C@@H]1CC[C@H](B(O)O)C1=O: 0.030